Computed conformers (gas phase, atoms numbered as in the SMILES, hydrogens last, ±0.4 kJ/mol)

O=CCNS(=O)(=O)c1cccc(CO)c1:

conformer: shape | ΔE (kJ/mol)
1: O1-C2-C3-N4 -7°; C2-C3-N4-S5 -101°; C3-N4-S5-O6 -54°; N4-S5-C8-C9 -97°; C11-C12-C13-O14 -43° | 0.0
2: O1-C2-C3-N4 7°; C2-C3-N4-S5 -157°; C3-N4-S5-O6 -49°; N4-S5-C8-C9 -101°; C11-C12-C13-O14 164° | 4.0
3: O1-C2-C3-N4 -8°; C2-C3-N4-S5 -101°; C3-N4-S5-O6 173°; N4-S5-C8-C9 81°; C11-C12-C13-O14 -72° | 4.3
4: O1-C2-C3-N4 -4°; C2-C3-N4-S5 151°; C3-N4-S5-O6 -154°; N4-S5-C8-C9 88°; C11-C12-C13-O14 -118° | 5.4
5: O1-C2-C3-N4 -5°; C2-C3-N4-S5 148°; C3-N4-S5-O6 -27°; N4-S5-C8-C9 70°; C11-C12-C13-O14 -23° | 6.6

NC(=O)[C@H](Oc1cncc(C(=O)Nc2cccnn2)c1)C(F)F:

1: H24-N1-C2-O3 -174°; N1-C2-C4-O5 -3°; C2-C4-O5-C6 141°; C4-O5-C6-C7 -164°; C9-C10-C11-O12 156° | 0.0
2: H24-N1-C2-O3 -5°; N1-C2-C4-O5 13°; C2-C4-O5-C6 83°; C4-O5-C6-C7 -12°; C9-C10-C11-O12 -24° | 4.4
3: H24-N1-C2-O3 -5°; N1-C2-C4-O5 -4°; C2-C4-O5-C6 145°; C4-O5-C6-C7 -66°; C9-C10-C11-O12 -23° | 6.2
4: H24-N1-C2-O3 -168°; N1-C2-C4-O5 -26°; C2-C4-O5-C6 150°; C4-O5-C6-C7 -173°; C9-C10-C11-O12 -162° | 11.4
5: H24-N1-C2-O3 165°; N1-C2-C4-O5 -178°; C2-C4-O5-C6 73°; C4-O5-C6-C7 1°; C9-C10-C11-O12 -160° | 13.1

CC[C@H]1C(=O)NC(=O)[C@H]1c1ccncc1:

1: C1-C2-C3-C4 172°; C7-C9-C10-C11 -120° | 0.0
2: C1-C2-C3-C4 -54°; C7-C9-C10-C11 -171° | 1.8
3: C1-C2-C3-C4 67°; C7-C9-C10-C11 24° | 1.9
4: C1-C2-C3-C4 76°; C7-C9-C10-C11 -128° | 3.6
5: C1-C2-C3-C4 162°; C7-C9-C10-C11 -141° | 4.0

C=C/C=C(/C(=O)c1cccs1)[C@H]1CO1:

1: C1-C2-C3-C4 -176°; C3-C4-C5-O6 -147°; C4-C5-C7-C8 24°; C3-C4-C12-C13 -106° | 0.0
2: C1-C2-C3-C4 177°; C3-C4-C5-O6 147°; C4-C5-C7-C8 -22°; C3-C4-C12-C13 -52° | 0.5
3: C1-C2-C3-C4 -176°; C3-C4-C5-O6 -146°; C4-C5-C7-C8 -163°; C3-C4-C12-C13 -107° | 3.7
4: C1-C2-C3-C4 179°; C3-C4-C5-O6 -22°; C4-C5-C7-C8 2°; C3-C4-C12-C13 66° | 8.1
5: C1-C2-C3-C4 179°; C3-C4-C5-O6 -30°; C4-C5-C7-C8 174°; C3-C4-C12-C13 69° | 11.8

C=C/C=C(\C(=O)c1cccs1)[C@H]1CO1:

1: C1-C2-C3-C4 -180°; C3-C4-C5-O6 -125°; C4-C5-C7-C8 8°; C3-C4-C12-C13 -75° | 0.0
2: C1-C2-C3-C4 179°; C3-C4-C5-O6 129°; C4-C5-C7-C8 -9°; C3-C4-C12-C13 -64° | 0.4
3: C1-C2-C3-C4 180°; C3-C4-C5-O6 -121°; C4-C5-C7-C8 -175°; C3-C4-C12-C13 -74° | 3.5
4: C1-C2-C3-C4 -179°; C3-C4-C5-O6 -39°; C4-C5-C7-C8 -14°; C3-C4-C12-C13 -59° | 4.5

COCC[C@H](C)OC:

1: C1-O2-C3-C4 -178°; O2-C3-C4-C5 64°; C3-C4-C5-C6 -174°; C4-C5-O7-C8 -158° | 0.0
2: C1-O2-C3-C4 -180°; O2-C3-C4-C5 -58°; C3-C4-C5-C6 -63°; C4-C5-O7-C8 -79° | 5.3
3: C1-O2-C3-C4 78°; O2-C3-C4-C5 61°; C3-C4-C5-C6 -173°; C4-C5-O7-C8 -156° | 6.0
4: C1-O2-C3-C4 178°; O2-C3-C4-C5 66°; C3-C4-C5-C6 -82°; C4-C5-O7-C8 -170° | 8.0
5: C1-O2-C3-C4 -178°; O2-C3-C4-C5 179°; C3-C4-C5-C6 64°; C4-C5-O7-C8 -165° | 8.1